Electron affinities of radicals, computed (isolated molecules, 298.15 K, machine-learned potential, ±0.02 eV):

radical: anion | electron affinity (eV)
CCC1CO[C](C#N)C1: CCC1CO[C-](C#N)C1 | 1.004
CCC1CC([S])CO1: CCC1CC([S-])CO1 | 2.339